# Conformers (computed, isolated molecules, atoms numbered as in the SMILES, hydrogens last, ±0.4 kJ/mol)

## ONc1scc2cccc(CO[C@@H]3CC[C@@H]4CCC[C@H]4C3)c12

conformer  shape                                                                                                                                                                                                   relative energy (kJ/mol)
1          H23-O1-N2-C3 91°; O1-N2-C3-S4 86°; C9-C10-C11-O12 -111°; C10-C11-O12-C13 73°; C11-O12-C13-C14 -93°; O12 on C13 axial; C17 on C16 equatorial; C19 on C20 equatorial; hydrogen bond O1-H···O12 1.84 Å     0.0
2          H23-O1-N2-C3 -90°; O1-N2-C3-S4 -89°; C9-C10-C11-O12 105°; C10-C11-O12-C13 -152°; C11-O12-C13-C14 -67°; O12 on C13 axial; C17 on C16 equatorial; C19 on C20 equatorial; hydrogen bond O1-H···O12 1.85 Å  4.2
3          H23-O1-N2-C3 121°; O1-N2-C3-S4 -21°; C9-C10-C11-O12 117°; C10-C11-O12-C13 179°; C11-O12-C13-C14 -163°; O12 on C13 axial; C17 on C16 equatorial; C19 on C20 equatorial; hydrogen bond N2-H···O12 1.96 Å  8.3
4          H23-O1-N2-C3 58°; O1-N2-C3-S4 22°; C9-C10-C11-O12 -120°; C10-C11-O12-C13 57°; C11-O12-C13-C14 -171°; O12 on C13 axial; C17 on C16 equatorial; C19 on C20 equatorial; hydrogen bond N2-H···O12 1.91 Å    12.6

## ONc1scc2cccc(CO[C@@H]3CC[C@H]4CCC[C@@H]4C3)c12

conformer  shape                                                                                                                                                                                                        relative energy (kJ/mol)
1          H23-O1-N2-C3 122°; O1-N2-C3-S4 -21°; C9-C10-C11-O12 119°; C10-C11-O12-C13 -65°; C11-O12-C13-C14 -134°; O12 on C13 equatorial; C17 on C16 equatorial; C19 on C20 equatorial; hydrogen bond N2-H···O12 1.93 Å  0.0
2          H23-O1-N2-C3 -85°; O1-N2-C3-S4 -87°; C9-C10-C11-O12 106°; C10-C11-O12-C13 177°; C11-O12-C13-C14 -173°; O12 on C13 equatorial; C17 on C16 equatorial; C19 on C20 equatorial; hydrogen bond O1-H···O12 1.87 Å  3.5
3          H23-O1-N2-C3 89°; O1-N2-C3-S4 88°; C9-C10-C11-O12 -107°; C10-C11-O12-C13 168°; C11-O12-C13-C14 -81°; O12 on C13 equatorial; C17 on C16 equatorial; C19 on C20 equatorial; hydrogen bond O1-H···O12 1.86 Å    3.5
4          H23-O1-N2-C3 -120°; O1-N2-C3-S4 21°; C9-C10-C11-O12 -118°; C10-C11-O12-C13 174°; C11-O12-C13-C14 -82°; O12 on C13 equatorial; C17 on C16 equatorial; C19 on C20 equatorial; hydrogen bond N2-H···O12 1.96 Å  7.0
5          H23-O1-N2-C3 122°; O1-N2-C3-S4 -22°; C9-C10-C11-O12 123°; C10-C11-O12-C13 -67°; C11-O12-C13-C14 85°; O12 on C13 equatorial; C17 on C16 equatorial; C19 on C20 equatorial; hydrogen bond N2-H···O12 1.91 Å    8.9

## ONc1snc2ncccc12

conformer  shape                                  relative energy (kJ/mol)
1          H12-O1-N2-C3 -121°; O1-N2-C3-S4 15°    0.0
2          H12-O1-N2-C3 -131°; O1-N2-C3-S4 -131°  7.6
3          H12-O1-N2-C3 -53°; O1-N2-C3-S4 132°    14.2

## Oc1[nH]c(Sc2cc(Cl)ccc2F)cc1C/N=C/n1cncn1

conformer  shape                                                                                                                                relative energy (kJ/mol)
1          H24-O1-C2-N3 172°; N3-C4-S5-C6 -85°; C4-S5-C6-C7 -5°; C14-C15-C16-N17 -156°; C15-C16-N17-C18 130°; hydrogen bond O1-H···N17 1.98 Å   0.0
2          H24-O1-C2-N3 -171°; N3-C4-S5-C6 84°; C4-S5-C6-C7 4°; C14-C15-C16-N17 154°; C15-C16-N17-C18 -129°; hydrogen bond O1-H···N17 1.98 Å    0.0
3          H24-O1-C2-N3 172°; N3-C4-S5-C6 -84°; C4-S5-C6-C7 -6°; C14-C15-C16-N17 -157°; C15-C16-N17-C18 131°; hydrogen bond O1-H···N17 1.98 Å   0.0
4          H24-O1-C2-N3 170°; N3-C4-S5-C6 87°; C4-S5-C6-C7 113°; C14-C15-C16-N17 -153°; C15-C16-N17-C18 128°; hydrogen bond O1-H···N17 2.00 Å   6.7
5          H24-O1-C2-N3 170°; N3-C4-S5-C6 83°; C4-S5-C6-C7 -118°; C14-C15-C16-N17 -153°; C15-C16-N17-C18 128°; hydrogen bond O1-H···N17 1.99 Å  9.9

## Oc1c(C#Cc2ncn[nH]2)ncnc1/N=C/[C@@H]1CS1

conformer  shape                                                                                            relative energy (kJ/mol)
1          H20-O1-C2-C3 -179°; N13-C14-N15-C16 -4°; N15-C16-C17-C18 -154°; hydrogen bond O1-H···N15 2.11 Å  0.0
2          H20-O1-C2-C3 180°; N13-C14-N15-C16 0°; N15-C16-C17-C18 -151°; hydrogen bond O1-H···N15 2.11 Å    0.1
3          H20-O1-C2-C3 179°; N13-C14-N15-C16 12°; N15-C16-C17-C18 3°; hydrogen bond O1-H···N15 2.13 Å      9.4
4          H20-O1-C2-C3 179°; N13-C14-N15-C16 16°; N15-C16-C17-C18 6°; hydrogen bond O1-H···N15 2.14 Å      13.2

## Oc1c(OC(F)(F)F)nnn1C#CC(F)(F)F

conformer  shape                                                    relative energy (kJ/mol)
1          H18-O1-C2-C3 -13°; C2-C3-O4-C5 79°; C3-O4-C5-F6 177°     0.0
2          H18-O1-C2-C3 -12°; C2-C3-O4-C5 80°; C3-O4-C5-F6 -64°     0.0
3          H18-O1-C2-C3 -13°; C2-C3-O4-C5 80°; C3-O4-C5-F6 55°      0.0
4          H18-O1-C2-C3 -180°; C2-C3-O4-C5 -179°; C3-O4-C5-F6 179°  16.6
5          H18-O1-C2-C3 -180°; C2-C3-O4-C5 0°; C3-O4-C5-F6 180°     18.4